Relaxed molecules, calculated positions (Å). Atoms in the order of the SMILES, hydrogens last

ClC[C@@H]1C=N1

Bonds of each atom but hydrogen, with their lengths:
Cl1: C2 1.79
C2: Cl1 1.79, C3 1.49, H6 1.08, H7 1.09
C3: C2 1.49, C4 1.44, N5 1.54, H8 1.09
C4: C3 1.44, N5 1.25, H9 1.08
N5: C3 1.54, C4 1.25

Angles: Cl1–C2–C3 110°, C2–C3–C4 122°, C2–C3–N5 117°, C4–C3–N5 49°, C3–C4–N5 69°, C3–N5–C4 61°

Cl1: at (1.55, -0.74, -1.60)
C2: at (-0.03, -0.08, -1.07)
C3: at (0.08, 0.50, 0.30)
C4: at (-0.17, -0.29, 1.48)
N5: at (-1.17, 0.41, 1.20)
H6: at (-0.75, -0.89, -1.09)
H7: at (-0.31, 0.67, -1.81)
H8: at (0.65, 1.42, 0.38)
H9: at (0.15, -1.01, 2.22)

CC(=O)Cc1ccc(-c2ccncc2)cc1

Bonds of each atom but hydrogen, with their lengths:
C1: C2 1.50, H17 1.08, H18 1.10, H19 1.09
C2: C1 1.50, O3 1.21, C4 1.52
O3: C2 1.21
C4: C2 1.52, C5 1.51, H20 1.09, H21 1.09
C5: C4 1.51, C6 1.40, C16 1.40
C6: C5 1.40, C7 1.39, H22 1.08
C7: C6 1.39, C8 1.40, H23 1.08
C8: C7 1.40, C9 1.47, C15 1.39
C9: C8 1.47, C10 1.40, C14 1.40
C10: C9 1.40, C11 1.39, H24 1.08
C11: C10 1.39, N12 1.33, H25 1.08
N12: C11 1.33, C13 1.34
C13: N12 1.34, C14 1.39, H26 1.07
C14: C9 1.40, C13 1.39, H27 1.08
C15: C8 1.39, C16 1.39, H28 1.09
C16: C5 1.40, C15 1.39, H29 1.08

Angles: C1–C2–O3 122°, C1–C2–C4 117°, O3–C2–C4 121°, C2–C4–C5 109°, C4–C5–C6 120°, C4–C5–C16 121°, C6–C5–C16 119°, C5–C6–C7 121°, C6–C7–C8 121°, C7–C8–C9 120°, C7–C8–C15 119°, C9–C8–C15 121°, C8–C9–C10 122°, C8–C9–C14 122°, C10–C9–C14 117°, C9–C10–C11 119°, C10–C11–N12 125°, C11–N12–C13 116°, N12–C13–C14 124°, C9–C14–C13 120°, C8–C15–C16 121°, C5–C16–C15 120°

C1: at (-0.53, 3.81, -2.01)
C2: at (-0.22, 3.96, -0.55)
O3: at (-0.93, 4.60, 0.20)
C4: at (1.02, 3.24, -0.04)
C5: at (0.72, 1.77, 0.11)
C6: at (-0.26, 1.34, 1.01)
C7: at (-0.55, -0.01, 1.15)
C8: at (0.13, -0.97, 0.39)
C9: at (-0.19, -2.40, 0.54)
C10: at (-0.53, -2.95, 1.78)
C11: at (-0.82, -4.31, 1.86)
N12: at (-0.79, -5.15, 0.83)
C13: at (-0.46, -4.62, -0.36)
C14: at (-0.16, -3.28, -0.55)
C15: at (1.10, -0.54, -0.51)
C16: at (1.40, 0.81, -0.65)
H17: at (-1.51, 4.21, -2.23)
H18: at (0.23, 4.34, -2.60)
H19: at (-0.48, 2.76, -2.30)
H20: at (1.84, 3.38, -0.74)
H21: at (1.28, 3.68, 0.92)
H22: at (-0.80, 2.07, 1.59)
H23: at (-1.33, -0.32, 1.83)
H24: at (-0.55, -2.34, 2.67)
H25: at (-1.08, -4.74, 2.82)
H26: at (-0.45, -5.30, -1.19)
H27: at (0.08, -2.92, -1.54)
H28: at (1.66, -1.27, -1.09)
H29: at (2.17, 1.12, -1.34)

S[C@@H]1C[C@@H]1c1ccncc1

Bonds of each atom but hydrogen, with their lengths:
S1: C2 1.78, H11 1.33
C2: S1 1.78, C3 1.50, C4 1.52, H12 1.08
C3: C2 1.50, C4 1.50, H13 1.08, H14 1.08
C4: C2 1.52, C3 1.50, C5 1.48, H15 1.08
C5: C4 1.48, C6 1.40, C10 1.39
C6: C5 1.40, C7 1.38, H16 1.08
C7: C6 1.38, N8 1.34, H17 1.08
N8: C7 1.34, C9 1.33
C9: N8 1.33, C10 1.38, H18 1.09
C10: C5 1.39, C9 1.38, H19 1.08

Angles: S1–C2–C3 117°, S1–C2–C4 122°, C3–C2–C4 60°, C2–C3–C4 61°, C2–C4–C3 60°, C2–C4–C5 123°, C3–C4–C5 123°, C4–C5–C6 119°, C4–C5–C10 125°, C6–C5–C10 117°, C5–C6–C7 120°, C6–C7–N8 124°, C7–N8–C9 116°, N8–C9–C10 125°, C5–C10–C9 119°

S1: at (-2.54, -0.44, 1.06)
C2: at (-1.04, -0.18, 1.98)
C3: at (-0.46, 1.20, 1.97)
C4: at (0.29, 0.09, 1.30)
C5: at (0.47, 0.00, -0.17)
C6: at (1.38, -0.93, -0.68)
C7: at (1.55, -1.04, -2.05)
N8: at (0.88, -0.31, -2.95)
C9: at (0.02, 0.58, -2.45)
C10: at (-0.22, 0.77, -1.10)
H11: at (-2.22, -1.63, 0.55)
H12: at (-0.98, -0.72, 2.91)
H13: at (-0.06, 1.60, 2.89)
H14: at (-0.94, 1.93, 1.34)
H15: at (1.13, -0.30, 1.85)
H16: at (1.95, -1.56, -0.02)
H17: at (2.25, -1.76, -2.46)
H18: at (-0.52, 1.18, -3.18)
H19: at (-0.94, 1.51, -0.79)

CP(C)/C=C/C=C/C=C/CC(=O)O

Bonds of each atom but hydrogen, with their lengths:
C1: P2 1.83, H14 1.09, H15 1.09, H16 1.09
P2: C1 1.83, C3 1.84, C4 1.81
C3: P2 1.84, H17 1.10, H18 1.09, H19 1.09
C4: P2 1.81, C5 1.34, H20 1.09
C5: C4 1.34, C6 1.45, H21 1.09
C6: C5 1.45, C7 1.35, H22 1.08
C7: C6 1.35, C8 1.45, H23 1.08
C8: C7 1.45, C9 1.34, H24 1.08
C9: C8 1.34, C10 1.49, H25 1.09
C10: C9 1.49, C11 1.51, H26 1.10, H27 1.09
C11: C10 1.51, O12 1.20, O13 1.35
O12: C11 1.20
O13: C11 1.35, H28 0.96

Angles: C1–P2–C3 98°, C1–P2–C4 99°, C3–P2–C4 99°, P2–C4–C5 122°, C4–C5–C6 124°, C5–C6–C7 124°, C6–C7–C8 124°, C7–C8–C9 123°, C8–C9–C10 123°, C9–C10–C11 113°, C10–C11–O12 126°, C10–C11–O13 111°, O12–C11–O13 122°

C4=C5 E: P2 and C6 on opposite sides
C6=C7 E: C5 and C8 on opposite sides
C8=C9 E: C7 and C10 on opposite sides

C1: at (-5.19, 0.23, 0.74)
P2: at (-3.95, -1.01, 1.28)
C3: at (-4.10, -0.76, 3.10)
C4: at (-2.44, -0.05, 0.99)
C5: at (-1.41, -0.53, 0.28)
C6: at (-0.19, 0.20, 0.02)
C7: at (0.83, -0.29, -0.71)
C8: at (2.05, 0.44, -0.98)
C9: at (3.05, -0.05, -1.72)
C10: at (4.30, 0.71, -2.02)
C11: at (5.55, -0.08, -1.73)
O12: at (5.61, -1.26, -1.52)
O13: at (6.65, 0.71, -1.76)
H14: at (-5.16, 0.33, -0.34)
H15: at (-6.19, -0.11, 1.02)
H16: at (-5.02, 1.21, 1.19)
H17: at (-5.07, -1.15, 3.43)
H18: at (-3.32, -1.32, 3.61)
H19: at (-4.02, 0.29, 3.38)
H20: at (-2.37, 0.96, 1.40)
H21: at (-1.47, -1.54, -0.12)
H22: at (-0.11, 1.20, 0.43)
H23: at (0.75, -1.29, -1.12)
H24: at (2.14, 1.43, -0.56)
H25: at (2.98, -1.05, -2.14)
H26: at (4.36, 0.98, -3.08)
H27: at (4.34, 1.65, -1.47)
H28: at (7.40, 0.13, -1.59)